Computed tautomers (gas phase, 298.15 K, from a machine-learned potential, ±0.5 kcal/mol)

tautomer A: tautomer B; ΔH (A to B) (kcal/mol); ΔG (A to B) (kcal/mol)
- C#CC(O)=C(O)C[N+](=O)[O-]: C#CC(O)C(=O)C[N+](=O)[O-]; 2.0; 1.4
- C#CC(=O)C(O)=C[NH+]([O-])O: C#CC(O)C(=O)C[N+](=O)[O-]; -21.6; -21.9
- C#CC(O)C(O)=C[N+](=O)[O-]: C#CC(O)C(=O)C[N+](=O)[O-]; -0.8; -1.4
- C#CC(=O)C(O)C[N+](=O)[O-]: C#CC(O)C(=O)C[N+](=O)[O-]; 3.5; 2.9
- CSC(=O)C=C(O)C(C)(C)C: CSC(=O)CC(=O)C(C)(C)C; 4.1; 3.2
- CSC(O)=CC(=O)C(C)(C)C: CSC(=O)CC(=O)C(C)(C)C; -2.2; -2.9
- N=c1[nH]c(C2CC2)cs1: Nc1nc(C2CC2)cs1; -10.9; -10.6